## Calculated bond dissociation enthalpy by substituent (isolated molecules, 298.15 K, ±0.6 kcal/mol)

substituent	molecule	product	bond dissociation enthalpy (kcal/mol)
ethyl	CCc1cccc(NC(=O)CC=O)c1	CCc1cccc([N]C(=O)CC=O)c1 + [H]	98.1
methyl	Cc1cccc(NC(=O)CC=O)c1	Cc1cccc([N]C(=O)CC=O)c1 + [H]	98.2
aminomethyl	NCc1cccc(NC(=O)CC=O)c1	NCc1cccc([N]C(=O)CC=O)c1 + [H]	98.2
H	O=CCC(=O)Nc1ccccc1	O=CCC(=O)[N]c1ccccc1 + [H]	98.6
acetamido	CC(=O)Nc1cccc(NC(=O)CC=O)c1	CC(=O)Nc1cccc([N]C(=O)CC=O)c1 + [H]	99.0
vinyl	C=Cc1cccc(NC(=O)CC=O)c1	C=Cc1cccc([N]C(=O)CC=O)c1 + [H]	99.0
acetoxy	CC(=O)Oc1cccc(NC(=O)CC=O)c1	CC(=O)Oc1cccc([N]C(=O)CC=O)c1 + [H]	99.3
chloro	O=CCC(=O)Nc1cccc(Cl)c1	O=CCC(=O)[N]c1cccc(Cl)c1 + [H]	99.7
bromo	O=CCC(=O)Nc1cccc(Br)c1	O=CCC(=O)[N]c1cccc(Br)c1 + [H]	99.7
methoxycarbonyl	COC(=O)c1cccc(NC(=O)CC=O)c1	COC(=O)c1cccc([N]C(=O)CC=O)c1 + [H]	99.8
formyl	O=CCC(=O)Nc1cccc(C=O)c1	O=CCC(=O)[N]c1cccc(C=O)c1 + [H]	100.1
acetyl	CC(=O)c1cccc(NC(=O)CC=O)c1	CC(=O)c1cccc([N]C(=O)CC=O)c1 + [H]	100.5

substituent	molecule	product	bond dissociation enthalpy (kcal/mol)
dimethylamino	CN(C)c1cc2ccc(C(=O)O)cc2o1	CN(C)c1cc2[c]cc(C(=O)O)cc2o1 + [H]	113.7
cyclopropyl	O=C(O)c1ccc2cc(C3CC3)oc2c1	O=C(O)c1c[c]c2cc(C3CC3)oc2c1 + [H]	113.7
H	O=C(O)c1ccc2ccoc2c1	O=C(O)c1c[c]c2ccoc2c1 + [H]	113.8
phenyl	O=C(O)c1ccc2cc(-c3ccccc3)oc2c1	O=C(O)c1c[c]c2cc(-c3ccccc3)oc2c1 + [H]	113.8
methylthio	CSc1cc2ccc(C(=O)O)cc2o1	CSc1cc2[c]cc(C(=O)O)cc2o1 + [H]	113.9
chloro	O=C(O)c1ccc2cc(Cl)oc2c1	O=C(O)c1c[c]c2cc(Cl)oc2c1 + [H]	114.1
bromo	O=C(O)c1ccc2cc(Br)oc2c1	O=C(O)c1c[c]c2cc(Br)oc2c1 + [H]	114.1
fluoro	O=C(O)c1ccc2cc(F)oc2c1	O=C(O)c1c[c]c2cc(F)oc2c1 + [H]	114.1
methoxycarbonyl	COC(=O)c1cc2ccc(C(=O)O)cc2o1	COC(=O)c1cc2[c]cc(C(=O)O)cc2o1 + [H]	114.1
acetyl	CC(=O)c1cc2ccc(C(=O)O)cc2o1	CC(=O)c1cc2[c]cc(C(=O)O)cc2o1 + [H]	114.1
carboxy	O=C(O)c1ccc2cc(C(=O)O)oc2c1	O=C(O)c1c[c]c2cc(C(=O)O)oc2c1 + [H]	114.2
nitro	O=C(O)c1ccc2cc([N+](=O)[O-])oc2c1	O=C(O)c1c[c]c2cc([N+](=O)[O-])oc2c1 + [H]	114.5

substituent	molecule	product	bond dissociation enthalpy (kcal/mol)
dimethylamino	CN(C)c1cccc(S(=O)(=O)NCCl)c1	CN(C)c1c[c]cc(S(=O)(=O)NCCl)c1 + [H]	112.7
tert-butyl	CC(C)(C)c1cccc(S(=O)(=O)NCCl)c1	CC(C)(C)c1c[c]cc(S(=O)(=O)NCCl)c1 + [H]	112.9
isopropyl	CC(C)c1cccc(S(=O)(=O)NCCl)c1	CC(C)c1c[c]cc(S(=O)(=O)NCCl)c1 + [H]	113.0
methylthio	CSc1cccc(S(=O)(=O)NCCl)c1	CSc1c[c]cc(S(=O)(=O)NCCl)c1 + [H]	113.2
phenyl	O=S(=O)(NCCl)c1cccc(-c2ccccc2)c1	O=S(=O)(NCCl)c1c[c]cc(-c2ccccc2)c1 + [H]	113.2
mercapto	O=S(=O)(NCCl)c1cccc(S)c1	O=S(=O)(NCCl)c1c[c]cc(S)c1 + [H]	113.3
bromo	O=S(=O)(NCCl)c1cccc(Br)c1	O=S(=O)(NCCl)c1c[c]cc(Br)c1 + [H]	113.4
acetoxy	CC(=O)Oc1cccc(S(=O)(=O)NCCl)c1	CC(=O)Oc1c[c]cc(S(=O)(=O)NCCl)c1 + [H]	113.5
methoxycarbonyl	COC(=O)c1cccc(S(=O)(=O)NCCl)c1	COC(=O)c1c[c]cc(S(=O)(=O)NCCl)c1 + [H]	113.6
carboxy	O=C(O)c1cccc(S(=O)(=O)NCCl)c1	O=C(O)c1c[c]cc(S(=O)(=O)NCCl)c1 + [H]	113.7
methylsulfonyl	CS(=O)(=O)c1cccc(S(=O)(=O)NCCl)c1	CS(=O)(=O)c1c[c]cc(S(=O)(=O)NCCl)c1 + [H]	113.8
nitro	O=[N+]([O-])c1cccc(S(=O)(=O)NCCl)c1	O=[N+]([O-])c1c[c]cc(S(=O)(=O)NCCl)c1 + [H]	114.1